## Geometry and vibrations of C#CC(=O)CCC(=O)C(F)F, C7H6F2O2 (calculated, gas phase, Å, at the energy minimum)

17
C7H6F2O2
H 0.95 0.02 -1.43
H 0.13 -1.53 -1.54
H -1.55 -0.68 0.21
F -2.66 1.11 1.63
C -1.96 1.97 0.86
F -2.77 2.35 -0.16
C -0.98 -0.02 -0.45
C -0.74 1.27 0.27
H -1.69 2.84 1.45
O 0.34 1.80 0.38
H -1.62 0.19 -1.31
O 0.66 -1.19 1.43
C 3.53 -2.11 -0.28
H 4.50 -2.48 -0.50
C 0.32 -0.67 -0.88
C 1.10 -1.18 0.31
C 2.43 -1.70 0.01

Vibrational wavenumbers, cm⁻¹: 18, 35, 45, 92, 132, 188, 211, 221, 262, 314, 419, 478, 540, 566, 594, 602, 658, 695, 704, 772, 776, 954, 981, 1056, 1102, 1126, 1144, 1196, 1225, 1265, 1374, 1380, 1390, 1420, 1447, 1455, 1744, 1796, 2155, 3055, 3062, 3103, 3114, 3134, 3458
Zero-point energy: 3.190 eV
Entropy at 298.15 K (vibrations below 60 cm^-1 counted as 60): 445.3 J/(mol K)
Rotational constants (GHz): 2.922, 0.510, 0.493